Calculated positions (Å) and forces (kcal/mol/Å, ±0.2), distorted molecules. Atoms in the order of the SMILES, hydrogens last

C[Si](C)(C)COC(=O)OCCCl:

Energy above the relaxed shape: 121.1 kcal/mol

Positions:
C1 1.430 -1.227 -3.256
Si2 1.563 -0.644 -1.503
C3 2.190 -1.940 -0.422
C4 2.391 0.876 -1.507
C5 -0.149 -0.149 -0.939
O6 -0.102 0.283 0.239
C7 -1.413 0.776 0.905
O8 -2.480 0.850 0.215
O9 -1.104 1.099 2.115
C10 -2.210 1.657 2.705
C11 -3.176 0.519 3.276
Cl12 -4.479 1.247 4.207
H13 0.931 -2.161 -3.261
H14 2.372 -1.589 -3.717
H15 1.036 -0.604 -3.909
H16 1.514 -3.011 -0.400
H17 2.182 -1.544 0.726
H18 3.143 -2.211 -0.594
H19 2.585 1.336 -0.444
H20 2.280 1.495 -2.261
H21 3.446 0.611 -1.744
H22 -0.633 0.559 -1.565
H23 -0.970 -1.104 -1.045
H24 -2.836 2.149 2.015
H25 -1.881 2.363 3.616
H26 -2.618 -0.025 3.940
H27 -3.402 0.112 2.481

Forces:
C1 71.5 -74.3 52.1
Si2 -57.5 -30.1 -30.0
C3 -97.1 -39.7 99.0
C4 116.6 -7.6 123.7
C5 -78.3 -122.9 -145.8
O6 -54.5 86.6 234.7
C7 2.5 -37.4 -159.6
O8 101.1 -7.4 79.7
O9 13.8 -9.9 -14.1
C10 -45.1 32.3 127.4
C11 78.1 152.1 128.7
Cl12 -5.1 0.1 -8.3
H13 -28.4 -18.9 0.4
H14 1.8 15.0 11.4
H15 -49.2 69.3 -67.0
H16 39.9 72.7 -4.3
H17 -3.0 -21.4 -59.6
H18 77.9 -23.8 -16.5
H19 -21.3 -8.4 -48.3
H20 -36.3 80.1 -73.2
H21 -0.6 -6.5 4.8
H22 -5.7 17.7 -32.5
H23 45.7 41.5 2.8
H24 -4.8 25.7 -18.3
H25 -12.5 -35.9 -52.8
H26 26.0 -40.2 31.6
H27 -75.6 -108.6 -165.7

O=C1[C@H](CO)CC[C@@H]1c1ccccc1:

Energy above the relaxed shape: 14.7 kcal/mol

Positions:
O1 1.132 -2.050 -0.178
C2 0.380 -1.353 -0.699
C3 0.460 -0.765 -2.073
C4 1.934 -0.243 -2.337
O5 2.802 -1.302 -2.395
C6 -0.616 0.355 -2.027
C7 -1.716 -0.238 -1.203
C8 -0.991 -0.893 -0.009
C9 -0.658 -0.036 1.151
C10 -0.145 -0.583 2.274
C11 0.189 0.116 3.403
C12 -0.028 1.512 3.421
C13 -0.560 2.108 2.267
C14 -0.866 1.363 1.150
H15 0.221 -1.489 -2.838
H16 1.929 0.270 -3.283
H17 2.208 0.487 -1.540
H18 2.692 -1.878 -1.624
H19 -0.936 0.581 -3.088
H20 -0.228 1.256 -1.649
H21 -2.268 -1.013 -1.757
H22 -2.455 0.504 -0.868
H23 -1.512 -1.819 0.307
H24 0.064 -1.672 2.334
H25 0.615 -0.333 4.293
H26 0.250 2.103 4.261
H27 -0.703 3.175 2.232
H28 -1.306 1.813 0.303

Forces:
O1 90.5 -73.6 52.3
C2 -110.4 58.0 -32.0
C3 25.4 49.0 1.0
C4 -45.6 3.4 26.7
O5 26.0 -24.8 -4.8
C6 -1.4 -29.9 -71.9
C7 -18.3 0.4 26.4
C8 4.9 -23.8 -32.3
C9 -21.8 43.5 -17.3
C10 26.0 -69.4 32.1
C11 -0.9 52.5 20.7
C12 -1.8 -24.1 -26.8
C13 9.0 5.1 15.5
C14 4.3 -32.2 9.5
H15 -1.9 -8.6 -2.6
H16 5.0 4.2 -9.1
H17 -5.0 -7.8 -8.8
H18 -2.9 10.0 -3.7
H19 4.1 -3.4 25.9
H20 12.9 24.4 18.4
H21 6.3 5.6 1.8
H22 3.1 -5.1 -3.7
H23 9.0 11.5 0.7
H24 -7.6 16.7 -8.9
H25 -2.0 -6.1 -6.5
H26 1.5 7.4 11.8
H27 -2.0 3.8 2.0
H28 -6.5 13.3 -16.4

C[Si](C)(C)CC(=O)SCC=O:

Energy above the relaxed shape: 33.9 kcal/mol

Positions:
C1 -1.163 -0.258 1.724
Si2 -0.817 -1.215 0.317
C3 -1.759 -0.404 -1.203
C4 -1.311 -2.991 0.476
C5 1.012 -1.182 -0.108
C6 1.440 0.148 -0.631
O7 1.433 0.528 -1.753
S8 2.233 1.155 0.781
C9 2.256 2.686 -0.191
C10 0.928 3.237 -0.526
O11 -0.129 2.862 -0.095
H12 -0.698 -0.522 2.589
H13 -0.904 0.856 1.606
H14 -2.268 -0.193 2.004
H15 -2.739 -0.524 -1.122
H16 -1.515 -1.003 -2.118
H17 -1.386 0.505 -1.320
H18 -1.077 -3.619 -0.347
H19 -0.805 -3.459 1.299
H20 -2.370 -3.024 0.674
H21 1.245 -1.961 -0.963
H22 1.593 -1.591 0.797
H23 2.788 3.361 0.464
H24 2.842 2.513 -1.076
H25 1.006 4.160 -1.143

Forces:
C1 -67.3 99.4 19.3
Si2 -16.2 -17.1 -91.0
C3 88.2 -123.8 5.7
C4 0.9 9.3 15.7
C5 30.0 -51.7 -20.6
C6 36.7 -13.5 57.0
O7 -9.0 11.3 -14.4
S8 -21.6 -5.5 -34.3
C9 14.8 -27.6 23.0
C10 -5.9 25.2 2.2
O11 -5.0 -5.4 -2.9
H12 34.5 -23.3 57.9
H13 -3.4 -35.5 -5.4
H14 27.8 -9.0 -13.7
H15 -99.5 4.2 15.5
H16 3.7 10.7 14.5
H17 24.0 97.3 -13.5
H18 1.3 -6.6 -25.0
H19 4.4 -3.6 16.7
H20 -10.0 -4.3 0.9
H21 -17.1 33.1 34.1
H22 -14.0 26.2 -27.3
H23 2.8 14.2 -1.9
H24 5.0 2.5 -10.2
H25 -4.8 -6.2 -2.3

CC(=O)CC#CCc1ccc(N)cc1:

Energy above the relaxed shape: 43.6 kcal/mol

Positions:
C1 -1.928 1.391 1.648
C2 -1.527 2.750 1.870
O3 -1.681 3.350 2.963
C4 -0.882 3.552 0.661
C5 -0.141 2.706 -0.330
C6 0.586 1.968 -0.975
C7 1.305 0.950 -1.647
C8 1.086 -0.387 -1.173
C9 0.243 -1.193 -1.887
C10 -0.002 -2.521 -1.477
C11 0.601 -2.953 -0.170
N12 0.398 -4.299 0.191
C13 1.457 -2.135 0.521
C14 1.671 -0.848 0.063
H15 -2.485 0.912 2.457
H16 -2.520 1.220 0.718
H17 -0.944 0.800 1.463
H18 -1.790 4.004 0.085
H19 -0.327 4.396 1.093
H20 2.357 1.252 -1.590
H21 1.052 1.161 -2.671
H22 -0.192 -0.924 -2.839
H23 -0.661 -3.240 -2.034
H24 0.582 -4.387 1.329
H25 -0.433 -4.692 -0.116
H26 1.959 -2.413 1.329
H27 2.282 -0.175 0.507

Forces:
C1 13.5 -76.5 -28.6
C2 7.3 86.8 44.4
O3 10.2 -33.6 -62.6
C4 -41.2 -6.9 -20.5
C5 12.9 3.1 16.3
C6 -48.3 39.5 52.5
C7 44.0 53.8 -28.2
C8 5.8 -37.5 48.8
C9 -16.4 -64.8 -7.7
C10 18.0 -5.4 59.9
C11 -44.1 -21.5 -84.2
N12 70.0 28.8 112.5
C13 -37.1 48.5 -69.5
C14 -55.4 -18.4 -84.2
H15 7.2 10.2 2.5
H16 13.0 10.5 11.1
H17 -36.1 17.5 6.4
H18 31.7 -14.1 25.2
H19 0.7 -9.9 -6.9
H20 3.5 -6.6 0.8
H21 -0.6 -19.6 -19.7
H22 1.5 11.3 0.4
H23 18.9 21.4 14.2
H24 -23.6 -3.3 -95.0
H25 -40.4 -17.2 -6.6
H26 41.3 -34.9 79.5
H27 43.7 39.0 38.9

O=C(/C=C/c1cccs1)OCCF:

Energy above the relaxed shape: 18.8 kcal/mol

Positions:
O1 1.057 1.948 -0.006
C2 -0.021 1.439 -0.206
C3 -0.288 -0.003 -0.314
C4 0.719 -0.877 -0.177
C5 0.617 -2.315 -0.258
C6 1.648 -3.211 -0.108
C7 1.237 -4.561 -0.238
C8 -0.103 -4.669 -0.486
S9 -0.867 -3.141 -0.562
O10 -1.159 2.145 -0.365
C11 -1.013 3.566 -0.283
C12 -0.964 4.043 1.142
F13 -2.429 3.774 1.879
H14 -1.309 -0.307 -0.498
H15 1.711 -0.480 0.010
H16 2.662 -2.897 0.090
H17 1.897 -5.410 -0.153
H18 -0.681 -5.566 -0.627
H19 -0.104 3.874 -0.800
H20 -1.887 3.970 -0.784
H21 -0.197 3.517 1.706
H22 -0.767 5.114 1.161

Forces:
O1 0.0 1.4 0.4
C2 -0.4 -1.8 0.0
C3 -1.1 1.1 -0.1
C4 2.0 -0.7 0.1
C5 -0.9 0.2 -0.2
C6 0.6 0.0 0.3
C7 -0.1 -0.5 -0.2
C8 0.6 0.9 0.3
S9 0.0 0.2 0.1
O10 1.4 2.1 -1.3
C11 -17.2 -6.1 9.5
C12 -50.9 -11.2 21.1
F13 91.9 17.5 -46.8
H14 -0.2 0.1 0.0
H15 -0.6 -0.2 -0.1
H16 0.0 -0.1 0.0
H17 -0.1 0.3 0.0
H18 -0.3 -0.6 -0.1
H19 1.2 1.8 3.0
H20 0.5 0.1 -1.0
H21 -13.1 -3.3 7.7
H22 -13.3 -1.1 7.2

COC(=O)C=C=CCC=O:

Energy above the relaxed shape: 24.6 kcal/mol

Positions:
C1 3.379 -0.781 0.207
O2 2.016 -0.365 0.337
C3 1.864 0.837 0.912
O4 2.782 1.525 1.283
C5 0.446 1.237 1.046
C6 -0.458 0.554 0.709
C7 -1.556 -0.266 0.292
C8 -2.130 -0.225 -1.092
C9 -3.637 -0.183 -1.107
O10 -4.330 -0.256 -0.124
H11 3.933 -0.080 -0.411
H12 3.340 -1.758 -0.261
H13 3.850 -0.841 1.185
H14 0.285 2.210 1.488
H15 -2.003 -0.953 1.001
H16 -1.753 0.629 -1.656
H17 -1.837 -1.115 -1.660
H18 -4.089 -0.096 -2.110

Forces:
C1 0.7 -0.2 0.2
O2 -1.7 2.5 1.0
C3 14.3 1.4 1.4
O4 -0.4 -0.9 -0.6
C5 186.3 143.9 71.0
C6 -302.0 -224.4 -113.1
C7 89.6 66.7 33.9
C8 4.8 3.0 4.9
C9 0.0 -0.1 0.3
O10 -0.1 0.0 -0.3
H11 -0.3 0.0 0.1
H12 0.0 0.2 0.2
H13 -0.2 -0.1 -0.3
H14 4.8 4.4 2.2
H15 4.3 3.6 1.1
H16 0.0 0.3 -1.0
H17 -0.2 -0.3 -0.6
H18 -0.1 -0.1 -0.1

C#C[C@H](C=C)OC/C=C/C1CC1:

Energy above the relaxed shape: 149.8 kcal/mol

Positions:
C1 -1.403 -2.768 1.662
C2 -1.585 -1.607 1.025
C3 -1.828 -0.310 0.650
C4 -3.145 0.328 1.177
C5 -4.248 0.663 0.511
O6 -1.997 -0.383 -0.824
C7 -0.891 -0.711 -1.395
C8 0.277 0.438 -1.354
C9 1.427 0.071 -0.627
C10 2.640 0.970 -0.516
C11 3.999 0.505 -0.609
C12 3.423 0.931 0.647
H13 -1.308 -3.512 1.948
H14 -0.982 0.447 0.936
H15 -3.210 0.290 2.279
H16 -5.094 1.035 0.882
H17 -4.228 0.727 -0.552
H18 -0.423 -1.604 -1.135
H19 -0.991 -0.668 -2.525
H20 -0.013 1.364 -1.693
H21 1.583 -0.823 -0.415
H22 2.409 2.052 -0.937
H23 4.121 -0.493 -0.752
H24 4.693 1.236 -1.030
H25 3.091 0.059 1.405
H26 3.750 1.675 1.218

Forces:
C1 -92.2 679.6 -292.5
C2 39.6 -248.5 150.7
C3 -30.9 112.7 -49.3
C4 1.0 -31.6 34.3
C5 85.8 -18.3 -49.0
O6 -80.9 37.1 75.7
C7 125.9 72.2 -127.8
C8 29.6 -118.7 89.3
C9 -49.2 226.6 -110.5
C10 -120.2 84.5 -68.7
C11 43.7 46.4 -20.2
C12 -26.3 -126.5 100.5
H13 64.5 -498.5 189.9
H14 -26.2 -35.1 -15.6
H15 5.4 3.8 -12.6
H16 -68.9 28.5 50.8
H17 4.3 -8.8 -17.4
H18 12.4 -42.0 16.3
H19 -15.6 -18.3 25.0
H20 -3.4 48.9 -16.0
H21 21.3 -184.1 52.5
H22 13.0 -53.6 16.6
H23 18.4 -58.2 -13.7
H24 -1.1 -17.0 -3.6
H25 20.5 40.7 -41.2
H26 29.5 78.2 36.7